## Isomers (calculated, isolated molecules, 298.15 K, ±1 kJ/mol)

### C5H7FO3

isomer: ΔH relative to the lowest isomer listed (kJ/mol)
O=C(O)C[C@@H]1O[C@@H]1CF: 6
O=C(O)C[C@@H]1O[C@H]1CF: 0

### C15H16N4OS

O=C(N[C@@H]1C[C@@H]2SCC[C@H]2N1)c1ccnc2ccncc12: 41
O=C(N[C@@H]1C[C@H]2SCC[C@@H]2N1)c1ccnc2ccncc12: 35
O=C(N[C@@H]1C[C@@H]2SCC[C@@H]2N1)c1ccnc2ccncc12: 1
O=C(N[C@@H]1C[C@H]2SCC[C@H]2N1)c1ccnc2ccncc12: 0